## Heats of reaction (computed, gas phase, 298.15 K, ±0.6 kcal/mol)

reaction: type; reaction enthalpy (kcal/mol); Gibbs energy of reaction (kcal/mol); log10 K
CCC(C)C(=O)OO + ClCl ⇌ CCC(CCl)C(=O)OO + Cl: chlorination of a saturated carbon; -27.1; -26.7; 19.5
CCC(C)C(=O)OO + ClCl ⇌ CCC(C)(Cl)C(=O)OO + Cl: chlorination of a saturated carbon; -26.2; -25.3; 18.5